## Reaction enthalpies from bond strengths (calculated, isolated molecules, 298.15 K, bond dissociation enthalpies in kJ/mol, ±2 kJ/mol)

CP(C)c1ccnnn1 + hydrogen chloride, Cl → Clc1ccnnn1 + CPC: ΔH 54.1 kJ/mol
  broken: C-P in CP(C)c1ccnnn1 339.1, Cl-H in hydrogen chloride, Cl 431.1
  formed: C-Cl in Clc1ccnnn1 380.8, P-H in CPC 335.3